Bond dissociation enthalpies (computed, isolated molecules, 298.15 K, machine-learned potential, ±0.5 kcal/mol)

CC(=O)Nc1cc(S)n[nH]1:

bond	radicals formed	bond dissociation enthalpy (kcal/mol)
C-N	C[C]=O + [NH]c1cc(S)n[nH]1	80.2
S-H	CC(=O)Nc1cc([S])n[nH]1 + [H]	80.5
C-C	[CH3] + O=[C]Nc1cc(S)n[nH]1	91.2
N-H	CC(=O)[N]c1cc(S)n[nH]1 + [H]	91.7
N-H	CC(=O)NC1=CC(S)=N[N]1 + [H]	92.1
C-S	CC(=O)Nc1c[c]n[nH]1 + [SH]	92.2
C-H	[CH2]C(=O)Nc1cc(S)n[nH]1 + [H]	97.8
C-N	CC([NH])=O + Sc1c[c][nH]n1	118.4
C-H	CC(=O)Nc1[c]c(S)n[nH]1 + [H]	121.3

CSc1ccc(C(C)(C)C)o1:

bond	radicals formed	bond dissociation enthalpy (kcal/mol)
C-S	[CH3] + CC(C)(C)c1ccc([S])o1	58.6
C-C	CSc1ccc([C](C)C)o1 + [CH3]	72.8
C-S	C[S] + CC(C)(C)c1cc[c]o1	93.9
C-H	[CH2]Sc1ccc(C(C)(C)C)o1 + [H]	95.5
C-H	[CH2]C(C)(C)c1ccc(SC)o1 + [H]	103.0
C-C	CSc1cc[c]o1 + C[C](C)C	109.3
C-H	CSc1c[c]c(C(C)(C)C)o1 + [H]	119.3
C-H	CSc1[c]cc(C(C)(C)C)o1 + [H]	119.9

NCC1CC(C(N)=O)OC1=O:

bond	radicals formed	bond dissociation enthalpy (kcal/mol)
C-C	[CH2]N + NC(=O)C1C[CH]C(=O)O1	79.0
C-C	NCC1C[CH]OC1=O + N[C]=O	86.7
C-N	[NH2] + [CH2]C1CC(C(N)=O)OC1=O	88.1
C-H	NCC1C[C](C(N)=O)OC1=O + [H]	91.3
C-H	N[CH]C1CC(C(N)=O)OC1=O + [H]	93.0
C-H	NC[C]1CC(C(N)=O)OC1=O + [H]	93.2
C-H	NCC1[CH]C(C(N)=O)OC1=O + [H]	99.6
N-H	[NH]CC1CC(C(N)=O)OC1=O + [H]	100.9
C-N	NCC1CC([C]=O)OC1=O + [NH2]	102.8
N-H	[NH]C(=O)C1CC(CN)C(=O)O1 + [H]	115.2

CNc1ccc(C)s1:

bond	radicals formed	bond dissociation enthalpy (kcal/mol)
C-N	[CH3] + Cc1ccc([NH])s1	61.6
N-H	C[N]c1ccc(C)s1 + [H]	76.8
C-H	[CH2]c1ccc(NC)s1 + [H]	84.9
C-H	[CH2]Nc1ccc(C)s1 + [H]	91.9
C-N	C[NH] + Cc1cc[c]s1	101.8
C-C	CNc1cc[c]s1 + [CH3]	108.1
C-H	CNc1c[c]c(C)s1 + [H]	114.7
C-H	CNc1[c]cc(C)s1 + [H]	115.9

O=C(O)CC=CC(=O)Cc1ccccc1:

bond	radicals formed	bond dissociation enthalpy (kcal/mol)
C-C	O=[C]C=CCC(=O)O + [CH2]c1ccccc1	71.8
C-C	O=[C]O + [CH2]C=CC(=O)Cc1ccccc1	74.7
C-H	O=C(O)[CH]C=CC(=O)Cc1ccccc1 + [H]	81.1
C-H	O=C([CH]c1ccccc1)C=CCC(=O)O + [H]	84.5
C-C	[CH2]C(=O)C=CCC(=O)O + [c]1ccccc1	97.0
C-C	[CH]=CCC(=O)O + O=[C]Cc1ccccc1	97.2
C-C	[CH2]C(=O)O + [CH]=CC(=O)Cc1ccccc1	97.5
C-H	O=C(O)C[C]=CC(=O)Cc1ccccc1 + [H]	107.8
C-O	O=[C]CC=CC(=O)Cc1ccccc1 + [OH]	109.5
C-H	O=C(O)CC=[C]C(=O)Cc1ccccc1 + [H]	109.8
O-H	[O]C(=O)CC=CC(=O)Cc1ccccc1 + [H]	110.5
C-H	O=C(O)CC=CC(=O)Cc1[c]cccc1 + [H]	112.6
C-H	O=C(O)CC=CC(=O)Cc1c[c]ccc1 + [H]	112.7
C-H	O=C(O)CC=CC(=O)Cc1cc[c]cc1 + [H]	113.0

O=C(O)CNS(=O)(=O)CCc1ccccc1:

bond	radicals formed	bond dissociation enthalpy (kcal/mol)
N-S	[NH]CC(=O)O + O=[S](=O)CCc1ccccc1	73.9
C-S	O=C(O)CN[S](=O)=O + [CH2]Cc1ccccc1	76.0
C-C	[CH2]S(=O)(=O)NCC(=O)O + [CH2]c1ccccc1	80.6
C-N	[CH2]C(=O)O + [NH]S(=O)(=O)CCc1ccccc1	84.0
C-C	O=[C]O + [CH2]NS(=O)(=O)CCc1ccccc1	85.4
C-H	O=C(O)[CH]NS(=O)(=O)CCc1ccccc1 + [H]	87.0
C-H	O=C(O)CNS(=O)(=O)C[CH]c1ccccc1 + [H]	89.7
C-H	O=C(O)CNS(=O)(=O)[CH]Cc1ccccc1 + [H]	99.4
C-C	[CH2]CS(=O)(=O)NCC(=O)O + [c]1ccccc1	102.3
N-H	O=C(O)C[N]S(=O)(=O)CCc1ccccc1 + [H]	103.2
C-O	O=[C]CNS(=O)(=O)CCc1ccccc1 + [OH]	108.3
O-H	[O]C(=O)CNS(=O)(=O)CCc1ccccc1 + [H]	111.0
C-H	O=C(O)CNS(=O)(=O)CCc1c[c]ccc1 + [H]	111.9
C-H	O=C(O)CNS(=O)(=O)CCc1[c]cccc1 + [H]	112.7
C-H	O=C(O)CNS(=O)(=O)CCc1cc[c]cc1 + [H]	112.9